**Calculated bond lengths and angles (gas phase, atoms numbered as in the SMILES, hydrogens last)**

**N#Cc1ccccc1[N+](=O)[O-]**

bond    length (Å)
N1#C2   1.158
C2-C3   1.434
C3:C4   1.398
C4:C5   1.387
C5:C6   1.390
C6:C7   1.388
C7:C8   1.385
C8-N9   1.469
N9=O10  1.221
N9-O11  1.219
C8:C3   1.397
C4-H12  1.080
C5-H13  1.080
C6-H14  1.080
C7-H15  1.078

angle       value (degrees)
N1-C2-C3    172.5
C2-C3-C4    117.1
C2-C3-C8    124.8
C4-C3-C8    118.0
C3-C4-C5    120.7
C4-C5-C6    120.2
C5-C6-C7    120.0
C6-C7-C8    119.4
C7-C8-N9    117.5
C7-C8-C3    121.7
N9-C8-C3    120.8
C8-N9-O10   117.2
C8-N9-O11   117.4
O10-N9-O11  125.5

**C[Si](C)(C)[C@@H](Cl)CO**

bond    length (Å)
C1-Si2  1.867
Si2-C3  1.860
Si2-C4  1.865
Si2-C5  1.903
C5-Cl6  1.812
C5-C7   1.515
C7-O8   1.414
C1-H9   1.091
C1-H10  1.091
C1-H11  1.091
C3-H12  1.090
C3-H13  1.089
C3-H14  1.092
C4-H15  1.091
C4-H16  1.091
C4-H17  1.090
C5-H18  1.092
C7-H19  1.093
C7-H20  1.090
O8-H21  0.961

angle       value (degrees)
C1-Si2-C3   110.7
C1-Si2-C4   110.8
C1-Si2-C5   106.4
C3-Si2-C4   110.5
C3-Si2-C5   111.7
C4-Si2-C5   106.7
Si2-C5-Cl6  108.9
Si2-C5-C7   116.0
Cl6-C5-C7   108.4
C5-C7-O8    112.7

**O=C(Nc1ccccc1)Nc1ncn[nH]1**

bond     length (Å)
O1=C2    1.220
C2-N3    1.370
N3-C4    1.415
C4:C5    1.393
C5:C6    1.389
C6:C7    1.391
C7:C8    1.390
C8:C9    1.390
C2-N10   1.371
N10-C11  1.380
C11:N12  1.316
N12:C13  1.364
C13:N14  1.316
N14:N15  1.360
C9:C4    1.394
N15:C11  1.337
N3-H16   1.006
C5-H17   1.081
C6-H18   1.080
C7-H19   1.080
C8-H20   1.080
C9-H21   1.081
N10-H22  1.006
C13-H23  1.075
N15-H24  1.006

angle        value (degrees)
O1-C2-N3     121.6
O1-C2-N10    122.6
N3-C2-N10    115.7
C2-N3-C4     127.6
N3-C4-C5     119.5
N3-C4-C9     120.6
C5-C4-C9     119.9
C4-C5-C6     120.0
C5-C6-C7     120.3
C6-C7-C8     119.7
C7-C8-C9     120.3
C8-C9-C4     119.8
C2-N10-C11   123.3
N10-C11-N12  123.5

**BrCCc1cccc(-c2ccccc2)c1**

bond     length (Å)
Br1-C2   1.947
C2-C3    1.518
C3-C4    1.506
C4:C5    1.394
C5:C6    1.390
C6:C7    1.389
C7:C8    1.397
C8-C9    1.479
C9:C10   1.398
C10:C11  1.389
C11:C12  1.391
C12:C13  1.391
C13:C14  1.390
C8:C15   1.397
C15:C4   1.393
C14:C9   1.397
C2-H16   1.086
C2-H17   1.085
C3-H18   1.090
C3-H19   1.090
C5-H20   1.083
C6-H21   1.081
C7-H22   1.081
C10-H23  1.082
C11-H24  1.081
C12-H25  1.081
C13-H26  1.081
C14-H27  1.082
C15-H28  1.084

angle       value (degrees)
Br1-C2-C3   111.1
C2-C3-C4    109.7
C3-C4-C5    120.6
C3-C4-C15   120.5
C5-C4-C15   118.9
C4-C5-C6    120.3
C5-C6-C7    120.3
C6-C7-C8    120.4
C7-C8-C9    120.9
C7-C8-C15   118.6
C9-C8-C15   120.6
C8-C9-C10   120.7
C8-C9-C14   120.7
C10-C9-C14  118.6

**CCc1c[nH]c2cc(C(=O)O)ccc12**

bond     length (Å)
C1-C2    1.528
C2-C3    1.494
C3:C4    1.369
C4:N5    1.377
N5:C6    1.372
C6:C7    1.389
C7:C8    1.388
C8-C9    1.479
C9=O10   1.207
C9-O11   1.351
C8:C12   1.410
C12:C13  1.381
C13:C14  1.403
C14:C3   1.435
C14:C6   1.414
C1-H15   1.089
C1-H16   1.089
C1-H17   1.089
C2-H18   1.093
C2-H19   1.091
C4-H20   1.077
N5-H21   1.001
C7-H22   1.081
O11-H23  0.965
C12-H24  1.079
C13-H25  1.081

angle      value (degrees)
C1-C2-C3   112.7
C2-C3-C4   127.3
C2-C3-C14  126.7
C4-C3-C14  106.0
C3-C4-N5   110.3
C4-N5-C6   108.9
N5-C6-C7   130.2
N5-C6-C14  107.3
C7-C6-C14  122.4
C6-C7-C8   117.3
C7-C8-C9   117.0
C7-C8-C12  121.4
C9-C8-C12  121.6
C8-C9-O10  125.0

**ONc1ccc(O)nc1**

bond    length (Å)
O1-N2   1.433
N2-C3   1.416
C3:C4   1.397
C4:C5   1.378
C5:C6   1.397
C6-O7   1.352
C6:N8   1.318
N8:C9   1.341
C9:C3   1.384
O1-H10  0.960
N2-H11  1.013
C4-H12  1.080
C5-H13  1.079
O7-H14  0.963
C9-H15  1.084

angle     value (degrees)
O1-N2-C3  110.0
N2-C3-C4  121.4
N2-C3-C9  120.4
C4-C3-C9  118.1
C3-C4-C5  119.1
C4-C5-C6  118.0
C5-C6-O7  118.3
C5-C6-N8  123.9
O7-C6-N8  117.8
C6-N8-C9  117.6
N8-C9-C3  123.4